Geometry and vibrations (computed, gas phase, Å, at the energy minimum)

**CC(=O)CCC(=S)C1CCC1, C9H14OS**

25
CC(=O)CCC(=S)C1CCC1 C9H14OS
H -4.40 -0.10 -1.27
C -1.72 -0.76 -1.39
H 2.17 2.02 0.63
H 1.57 -1.49 1.77
H 0.24 -1.53 -1.81
H 2.33 -0.82 -0.48
H -2.20 -1.71 -1.66
C -3.80 0.52 -0.61
H 3.78 -0.33 1.78
H 3.60 1.30 -0.12
S 0.04 1.74 -1.13
C 1.61 -0.43 1.53
C 2.73 1.09 0.49
C -0.28 -1.00 -1.01
C 2.92 0.33 1.82
O -2.15 -0.29 0.91
H -4.36 0.77 0.29
C 0.52 0.24 -0.71
H -3.55 1.43 -1.15
C 1.78 -0.03 0.04
H -0.22 -1.65 -0.13
H 0.74 0.07 1.96
H 2.97 0.92 2.73
H -1.80 -0.11 -2.25
C -2.52 -0.18 -0.24

Vibrational wavenumbers, cm⁻¹: 20, 39, 51, 80, 130, 138, 163, 246, 256, 270, 319, 434, 465, 483, 526, 594, 618, 711, 764, 786, 841, 852, 912, 932, 941, 959, 978, 1002, 1017, 1033, 1090, 1094, 1155, 1193, 1204, 1210, 1228, 1250, 1257, 1260, 1275, 1278, 1308, 1369, 1376, 1393, 1416, 1448, 1453, 1474, 1484, 1486, 1492, 1517, 1774, 3026, 3034, 3039, 3042, 3068, 3070, 3077, 3079, 3104, 3113, 3123, 3133, 3143, 3163
Zero-point energy: 133.3 kcal/mol
Entropy at 298.15 K (vibrations below 60 cm^-1 counted as 60): 462.3 J/(mol K)
Rotational constants (GHz): 1.724, 0.569, 0.516

**CC(=O)O[C@H](O)C(=O)OCC(=O)O, C6H8O7**

21
CC(=O)O[C@H](O)C(=O)OCC(=O)O C6H8O7
C -0.85 -0.36 0.93
C 0.03 0.77 0.40
C 2.03 1.32 -0.64
H 1.49 2.03 -1.25
O 2.59 1.77 1.66
O 3.46 3.05 0.02
O -1.41 -0.93 -0.26
H 2.78 0.81 -1.23
H -1.98 1.06 1.49
H -0.28 -1.11 1.45
C 2.70 2.05 0.50
C -2.42 -2.71 -1.41
O -1.52 -2.92 0.81
C -1.75 -2.25 -0.16
H -1.80 -2.48 -2.27
H 3.87 3.47 0.78
H -3.36 -2.17 -1.53
O -1.82 0.14 1.76
O 1.16 0.31 -0.14
H -2.61 -3.77 -1.35
O -0.29 1.92 0.44

Vibrational wavenumbers, cm⁻¹: 30, 42, 44, 55, 75, 97, 113, 172, 197, 264, 306, 343, 354, 406, 457, 496, 504, 566, 610, 641, 644, 670, 720, 783, 882, 907, 964, 1005, 1044, 1058, 1072, 1085, 1159, 1171, 1244, 1264, 1302, 1324, 1352, 1388, 1413, 1440, 1469, 1480, 1487, 1493, 1810, 1825, 1850, 3067, 3096, 3142, 3147, 3159, 3184, 3752, 3774
Zero-point energy: 96.4 kcal/mol
Entropy at 298.15 K (vibrations below 60 cm^-1 counted as 60): 495.9 J/(mol K)
Rotational constants (GHz): 1.902, 0.362, 0.342

**CCNc1ccccc1Oc1cccc2ccccc12, C18H17NO**

37
CCNc1ccccc1Oc1cccc2ccccc12 C18H17NO
C -3.83 1.43 1.00
C -0.03 3.18 1.62
C 1.24 -2.40 1.70
H -4.62 3.42 1.29
H -2.78 -0.42 0.77
C 0.71 -1.67 0.66
H 0.29 -0.49 -4.94
O -0.43 -0.90 0.86
H 0.04 4.24 1.81
C -3.72 2.81 1.26
H 2.78 -3.79 2.28
C 2.35 -2.54 -0.85
C 1.24 -1.72 -0.64
H 1.89 0.40 1.27
C -2.49 3.38 1.46
C 1.00 1.00 1.32
H 2.79 -2.61 -1.84
H -0.98 -0.58 -3.73
C -1.31 2.60 1.42
C 1.09 2.39 1.57
H 2.01 -0.94 -3.22
H -4.80 0.99 0.84
C -2.70 0.64 0.96
C 0.07 -0.33 -3.89
H -2.41 4.44 1.66
N 0.68 -0.94 -1.63
H 3.76 -3.90 0.01
C 2.35 -3.21 1.47
C -0.24 0.44 1.12
C 2.90 -3.27 0.20
H 0.84 -2.25 -3.27
H 0.78 -2.33 2.67
H -0.27 -0.67 -1.43
H 2.06 2.83 1.72
C 0.97 -1.19 -3.02
C -1.43 1.21 1.16
H 0.20 0.73 -3.66

Vibrational wavenumbers, cm⁻¹: 16, 25, 65, 71, 109, 112, 147, 173, 174, 199, 245, 266, 307, 320, 352, 418, 424, 460, 471, 483, 506, 520, 542, 562, 579, 590, 618, 638, 645, 719, 743, 754, 781, 784, 801, 806, 817, 828, 852, 865, 876, 897, 903, 945, 954, 974, 983, 983, 1000, 1036, 1056, 1065, 1093, 1098, 1116, 1161, 1169, 1171, 1172, 1187, 1188, 1228, 1236, 1259, 1286, 1288, 1305, 1320, 1362, 1376, 1388, 1418, 1423, 1428, 1475, 1480, 1496, 1499, 1504, 1511, 1537, 1550, 1559, 1625, 1636, 1640, 1660, 1678, 2986, 3042, 3051, 3118, 3135, 3175, 3181, 3185, 3188, 3196, 3197, 3201, 3206, 3210, 3214, 3214, 3588
Zero-point energy: 191.7 kcal/mol
Entropy at 298.15 K (vibrations below 60 cm^-1 counted as 60): 544.7 J/(mol K)
Rotational constants (GHz): 0.563, 0.223, 0.197